## Computed effects of one substituent (gas phase, 298.15 K, ±2 kJ/mol)

### Bond dissociation enthalpy

substituent	molecule	product	bond dissociation enthalpy (kJ/mol)
acetamido	CC(=O)NCCCCCN(C)C	CC(=O)NCC[CH]CCN(C)C + [H]	394.5
carboxy	CN(C)CCCCCC(=O)O	CN(C)CC[CH]CCC(=O)O + [H]	401.1
methylsulfonyl	CN(C)CCCCCS(C)(=O)=O	CN(C)CC[CH]CCS(C)(=O)=O + [H]	403.2
mercapto	CN(C)CCCCCS	CN(C)CC[CH]CCS + [H]	405.3
carbamoyl	CN(C)CCCCCC(N)=O	CN(C)CC[CH]CCC(N)=O + [H]	408.8
acetoxy	CC(=O)OCCCCCN(C)C	CC(=O)OCC[CH]CCN(C)C + [H]	411.5
acetyl	CC(=O)CCCCCN(C)C	CC(=O)CC[CH]CCN(C)C + [H]	412.3
methoxycarbonyl	COC(=O)CCCCCN(C)C	COC(=O)CC[CH]CCN(C)C + [H]	413.2
H	CCCCCN(C)C	CC[CH]CCN(C)C + [H]	413.4
trifluoromethyl	CN(C)CCCCCC(F)(F)F	CN(C)CC[CH]CCC(F)(F)F + [H]	413.4
ethyl	CCCCCCCN(C)C	CCCC[CH]CCN(C)C + [H]	413.6
ethynyl	C#CCCCCCN(C)C	C#CCC[CH]CCN(C)C + [H]	413.8
chloro	CN(C)CCCCCCl	CN(C)CC[CH]CCCl + [H]	414.1
tert-butyl	CN(C)CCCCCC(C)(C)C	CN(C)CC[CH]CCC(C)(C)C + [H]	414.2
aminomethyl	CN(C)CCCCCCN	CN(C)CC[CH]CCCN + [H]	414.2
methyl	CCCCCCN(C)C	CCC[CH]CCN(C)C + [H]	414.5
dimethylamino	CN(C)CCCCCN(C)C	CN(C)CC[CH]CCN(C)C + [H]	414.5
fluoro	CN(C)CCCCCF	CN(C)CC[CH]CCF + [H]	414.7
methoxy	COCCCCCN(C)C	COCC[CH]CCN(C)C + [H]	414.7
nitro	CN(C)CCCCC[N+](=O)[O-]	CN(C)CC[CH]CC[N+](=O)[O-] + [H]	415.8

substituent	molecule	product	bond dissociation enthalpy (kJ/mol)
methylthio	CSc1cocc1C=O	CSc1co[c]c1C=O + [H]	497.2
hydroxy	O=Cc1cocc1O	O=Cc1[c]occ1O + [H]	497.9
tert-butyl	CC(C)(C)c1cocc1C=O	CC(C)(C)c1co[c]c1C=O + [H]	498.5
benzyl	O=Cc1cocc1Cc1ccccc1	O=Cc1[c]occ1Cc1ccccc1 + [H]	498.5
isopropyl	CC(C)c1cocc1C=O	CC(C)c1co[c]c1C=O + [H]	498.8
aminomethyl	NCc1cocc1C=O	NCc1co[c]c1C=O + [H]	499.2
methyl	Cc1cocc1C=O	Cc1co[c]c1C=O + [H]	499.3
acetoxy	CC(=O)Oc1cocc1C=O	CC(=O)Oc1co[c]c1C=O + [H]	499.9
phenyl	O=Cc1cocc1-c1ccccc1	O=Cc1[c]occ1-c1ccccc1 + [H]	500.1
mercapto	O=Cc1cocc1S	O=Cc1[c]occ1S + [H]	500.2
vinyl	C=Cc1cocc1C=O	C=Cc1co[c]c1C=O + [H]	500.3
carbamoyl	NC(=O)c1cocc1C=O	NC(=O)c1co[c]c1C=O + [H]	500.6
H	O=Cc1ccoc1	O=Cc1[c]occ1 + [H]	501.6
carboxy	O=Cc1cocc1C(=O)O	O=Cc1[c]occ1C(=O)O + [H]	502.1
fluoro	O=Cc1cocc1F	O=Cc1[c]occ1F + [H]	503.1
amino	Nc1cocc1C=O	Nc1co[c]c1C=O + [H]	503.6
bromo	O=Cc1cocc1Br	O=Cc1[c]occ1Br + [H]	504.1
chloro	O=Cc1cocc1Cl	O=Cc1[c]occ1Cl + [H]	504.4
trifluoromethyl	O=Cc1cocc1C(F)(F)F	O=Cc1[c]occ1C(F)(F)F + [H]	506.2
methoxycarbonyl	COC(=O)c1cocc1C=O	COC(=O)c1co[c]c1C=O + [H]	508.7

### Deprotonation enthalpy

substituent	molecule	product	deprotonation enthalpy (kJ/mol)
carboxy	COC(=O)C(NC(=O)c1ccccc1)C(=O)O	COC(=O)[C-](NC(=O)c1ccccc1)C(=O)O	1391.6
formyl	COC(=O)C(C=O)NC(=O)c1ccccc1	COC(=O)[C-](C=O)NC(=O)c1ccccc1	1392.4
nitro	COC(=O)C(NC(=O)c1ccccc1)[N+](=O)[O-]	COC(=O)[C-](NC(=O)c1ccccc1)[N+](=O)[O-]	1405.2
acetyl	COC(=O)C(NC(=O)c1ccccc1)C(C)=O	COC(=O)[C-](NC(=O)c1ccccc1)C(C)=O	1410.4
methylsulfonyl	COC(=O)C(NC(=O)c1ccccc1)S(C)(=O)=O	COC(=O)[C-](NC(=O)c1ccccc1)S(C)(=O)=O	1420.5
methoxycarbonyl	COC(=O)C(NC(=O)c1ccccc1)C(=O)OC	COC(=O)[C-](NC(=O)c1ccccc1)C(=O)OC	1428.5
ethynyl	C#CC(NC(=O)c1ccccc1)C(=O)OC	C#C[C-](NC(=O)c1ccccc1)C(=O)OC	1432.4
trifluoromethyl	COC(=O)C(NC(=O)c1ccccc1)C(F)(F)F	COC(=O)[C-](NC(=O)c1ccccc1)C(F)(F)F	1442.6
mercapto	COC(=O)C(S)NC(=O)c1ccccc1	COC(=O)[C-](S)NC(=O)c1ccccc1	1474.6
acetoxy	COC(=O)C(NC(=O)c1ccccc1)OC(C)=O	COC(=O)[C-](NC(=O)c1ccccc1)OC(C)=O	1491.4
H	COC(=O)CNC(=O)c1ccccc1	COC(=O)[CH-]NC(=O)c1ccccc1	1491.7
acetamido	COC(=O)C(NC(C)=O)NC(=O)c1ccccc1	COC(=O)[C-](NC(C)=O)NC(=O)c1ccccc1	1491.8
aminomethyl	COC(=O)C(CN)NC(=O)c1ccccc1	COC(=O)[C-](CN)NC(=O)c1ccccc1	1496.3
ethyl	CCC(NC(=O)c1ccccc1)C(=O)OC	CC[C-](NC(=O)c1ccccc1)C(=O)OC	1504.2
cyclopropyl	COC(=O)C(NC(=O)c1ccccc1)C1CC1	COC(=O)[C-](NC(=O)c1ccccc1)C1CC1	1505.3
isopropyl	COC(=O)C(NC(=O)c1ccccc1)C(C)C	COC(=O)[C-](NC(=O)c1ccccc1)C(C)C	1507.5
tert-butyl	COC(=O)C(NC(=O)c1ccccc1)C(C)(C)C	COC(=O)[C-](NC(=O)c1ccccc1)C(C)(C)C	1507.6
methyl	COC(=O)C(C)NC(=O)c1ccccc1	COC(=O)[C-](C)NC(=O)c1ccccc1	1508.0
fluoro	COC(=O)C(F)NC(=O)c1ccccc1	COC(=O)[C-](F)NC(=O)c1ccccc1	1513.0
amino	COC(=O)C(N)NC(=O)c1ccccc1	COC(=O)[C-](N)NC(=O)c1ccccc1	1513.7